**Calculated bonds broken and formed (isolated molecules, 298.15 K, bond dissociation enthalpies in kcal/mol, ±0.5 kcal/mol)**

CSc1cc2ccccc2o1 + O → CSc1cc2ccc(O)cc2o1 + [H][H]
Broken: C-H in CSc1cc2ccccc2o1 113.1, O-H in O 118.6
Formed: C-O in CSc1cc2ccc(O)cc2o1 111.0, H-H in [H][H] 104.1
ΔH = 231.7 - 215.1 = 16.6 kcal/mol